# Conformers, calculated (isolated molecules, atoms numbered as in the SMILES, hydrogens last, machine-learned potential, ±0.004 eV)

## CC(=O)O[C@@H](COc1ccccc1)C(N)=O

conformer: shape | relative energy (eV)
1: C1-C2-O4-C5 -172°; C2-O4-C5-C6 149°; O4-C5-C6-O7 -67°; C5-C6-O7-C8 179°; C6-O7-C8-C9 -178°; hydrogen bond N15-H···O3 2.07 Å | 0.000
2: C1-C2-O4-C5 180°; C2-O4-C5-C6 81°; O4-C5-C6-O7 59°; C5-C6-O7-C8 -179°; C6-O7-C8-C9 -3° | 0.009
3: C1-C2-O4-C5 -170°; C2-O4-C5-C6 146°; O4-C5-C6-O7 -67°; C5-C6-O7-C8 93°; C6-O7-C8-C9 -177°; hydrogen bond N15-H···O3 2.10 Å | 0.053
4: C1-C2-O4-C5 -176°; C2-O4-C5-C6 152°; O4-C5-C6-O7 -168°; C5-C6-O7-C8 -175°; C6-O7-C8-C9 -4°; hydrogen bond N15-H···O3 2.15 Å | 0.064
5: C1-C2-O4-C5 168°; C2-O4-C5-C6 161°; O4-C5-C6-O7 -166°; C5-C6-O7-C8 79°; C6-O7-C8-C9 -1° | 0.088

## CC(=O)O[C@@H](CP(C)C)C(F)F

1: C1-C2-O4-C5 -175°; C2-O4-C5-C6 103°; O4-C5-C6-P7 -58°; C5-C6-P7-C8 -75°; O4-C5-C10-F11 -178° | 0.000
2: C1-C2-O4-C5 179°; C2-O4-C5-C6 83°; O4-C5-C6-P7 56°; C5-C6-P7-C8 -85°; O4-C5-C10-F11 65° | 0.028
3: C1-C2-O4-C5 -176°; C2-O4-C5-C6 153°; O4-C5-C6-P7 -69°; C5-C6-P7-C8 -78°; O4-C5-C10-F11 175° | 0.029
4: C1-C2-O4-C5 180°; C2-O4-C5-C6 85°; O4-C5-C6-P7 -173°; C5-C6-P7-C8 179°; O4-C5-C10-F11 59° | 0.045
5: C1-C2-O4-C5 171°; C2-O4-C5-C6 -60°; O4-C5-C6-P7 -39°; C5-C6-P7-C8 -67°; O4-C5-C10-F11 167° | 0.072

## CC(=O)O[C@@H](CP(C)C)c1ccc(N)cc1

1: C1-C2-O4-C5 -180°; C2-O4-C5-C6 81°; O4-C5-C6-P7 -180°; C5-C6-P7-C8 168°; O4-C5-C10-C11 135° | 0.000
2: C1-C2-O4-C5 -179°; C2-O4-C5-C6 79°; O4-C5-C6-P7 64°; C5-C6-P7-C8 92°; O4-C5-C10-C11 159° | 0.046
3: C1-C2-O4-C5 178°; C2-O4-C5-C6 150°; O4-C5-C6-P7 -61°; C5-C6-P7-C8 -70°; O4-C5-C10-C11 121° | 0.053
4: C1-C2-O4-C5 -179°; C2-O4-C5-C6 81°; O4-C5-C6-P7 -176°; C5-C6-P7-C8 70°; O4-C5-C10-C11 125° | 0.058
5: C1-C2-O4-C5 177°; C2-O4-C5-C6 153°; O4-C5-C6-P7 -79°; C5-C6-P7-C8 -65°; O4-C5-C10-C11 127° | 0.081

## CC(=O)O[C@@H](C[S@@](C)=O)C(F)(F)F

1: C1-C2-O4-C5 -172°; C2-O4-C5-C6 76°; O4-C5-C6-S7 34°; C5-C6-S7-C8 171°; O4-C5-C10-F11 177° | 0.000
2: C1-C2-O4-C5 -178°; C2-O4-C5-C6 140°; O4-C5-C6-S7 -68°; C5-C6-S7-C8 -171°; O4-C5-C10-F11 -64° | 0.003
3: C1-C2-O4-C5 175°; C2-O4-C5-C6 140°; O4-C5-C6-S7 -77°; C5-C6-S7-C8 85°; O4-C5-C10-F11 55° | 0.081
4: C1-C2-O4-C5 180°; C2-O4-C5-C6 85°; O4-C5-C6-S7 -153°; C5-C6-S7-C8 79°; O4-C5-C10-F11 -59° | 0.090
5: C1-C2-O4-C5 -179°; C2-O4-C5-C6 86°; O4-C5-C6-S7 51°; C5-C6-S7-C8 108°; O4-C5-C10-F11 62° | 0.115

## CC(=O)OC(C[S@@](C)=O)OC(C)=O

1: C1-C2-O4-C5 -170°; C2-O4-C5-C6 149°; O4-C5-C6-S7 -82°; C5-C6-S7-C8 -77°; O4-C5-O10-C11 160° | 0.000
2: C1-C2-O4-C5 -178°; C2-O4-C5-C6 163°; O4-C5-C6-S7 -58°; C5-C6-S7-C8 -167°; O4-C5-O10-C11 151° | 0.014
3: C1-C2-O4-C5 177°; C2-O4-C5-C6 82°; O4-C5-C6-S7 -179°; C5-C6-S7-C8 178°; O4-C5-O10-C11 137° | 0.033
4: C1-C2-O4-C5 -179°; C2-O4-C5-C6 -107°; O4-C5-C6-S7 64°; C5-C6-S7-C8 70°; O4-C5-O10-C11 -157° | 0.040
5: C1-C2-O4-C5 -177°; C2-O4-C5-C6 -164°; O4-C5-C6-S7 -61°; C5-C6-S7-C8 90°; O4-C5-O10-C11 -150° | 0.058

## CC(=O)O[C@@H](C[S@@](C)=O)[S@@](C)=O

1: C1-C2-O4-C5 -180°; C2-O4-C5-C6 169°; O4-C5-C6-S7 -148°; C5-C6-S7-C8 -107°; O4-C5-S10-C11 132° | 0.000
2: C1-C2-O4-C5 -179°; C2-O4-C5-C6 167°; O4-C5-C6-S7 -71°; C5-C6-S7-C8 -169°; O4-C5-S10-C11 141° | 0.006
3: C1-C2-O4-C5 -166°; C2-O4-C5-C6 112°; O4-C5-C6-S7 -68°; C5-C6-S7-C8 -59°; O4-C5-S10-C11 69° | 0.008
4: C1-C2-O4-C5 -169°; C2-O4-C5-C6 72°; O4-C5-C6-S7 41°; C5-C6-S7-C8 170°; O4-C5-S10-C11 72° | 0.042
5: C1-C2-O4-C5 -174°; C2-O4-C5-C6 139°; O4-C5-C6-S7 -67°; C5-C6-S7-C8 -167°; O4-C5-S10-C11 84° | 0.087